Computed conformers (gas phase, atoms numbered as in the SMILES, hydrogens last, ±0.004 eV)

CC(=O)N[C@@H]1C[C@@H](Br)CCC1=O

conformer	shape	energy above the lowest (eV)
1	C1-C2-N4-C5 -173°; C2-N4-C5-C6 -77°	0.000
2	C1-C2-N4-C5 -174°; C2-N4-C5-C6 -77°	0.010
3	C1-C2-N4-C5 166°; C2-N4-C5-C6 72°	0.120
4	C1-C2-N4-C5 -172°; C2-N4-C5-C6 -77°	0.212
5	C1-C2-N4-C5 17°; C2-N4-C5-C6 -164°	0.242

CC(=O)N[C@@H]1C[C@H](Br)CCC1=O

conformer	shape	energy above the lowest (eV)
1	C1-C2-N4-C5 -174°; C2-N4-C5-C6 -79°	0.000
2	C1-C2-N4-C5 -173°; C2-N4-C5-C6 -81°	0.009
3	C1-C2-N4-C5 -172°; C2-N4-C5-C6 -80°	0.152
4	C1-C2-N4-C5 167°; C2-N4-C5-C6 73°	0.184
5	C1-C2-N4-C5 7°; C2-N4-C5-C6 -80°	0.243

CC(=O)N[C@@H]1C[C@@H](C(=O)O)CCC1=O

conformer	shape	energy above the lowest (eV)
1	C1-C2-N4-C5 -173°; C2-N4-C5-C6 -80°; C6-C7-C8-O9 118°; C7-C8-O10-H23 178°	0.000
2	C1-C2-N4-C5 168°; C2-N4-C5-C6 73°; C6-C7-C8-O9 7°; C7-C8-O10-H23 -180°	0.145
3	C1-C2-N4-C5 -172°; C2-N4-C5-C6 -75°; C6-C7-C8-O9 102°; C7-C8-O10-H23 175°	0.166
4	C1-C2-N4-C5 -176°; C2-N4-C5-C6 -72°; C6-C7-C8-O9 -167°; C7-C8-O10-H23 -4°; hydrogen bond O10-H···O3 1.91 Å	0.209

CC(=O)N[C@@H]1C[C@H](C(=O)O)CCC1=O

conformer	shape	energy above the lowest (eV)
1	C1-C2-N4-C5 -174°; C2-N4-C5-C6 -78°; C6-C7-C8-O9 -99°; C7-C8-O10-H23 -177°	0.000
2	C1-C2-N4-C5 -174°; C2-N4-C5-C6 -80°; C6-C7-C8-O9 -22°; C7-C8-O10-H23 178°	0.007
3	C1-C2-N4-C5 -173°; C2-N4-C5-C6 -81°; C6-C7-C8-O9 -18°; C7-C8-O10-H23 178°	0.015
4	C1-C2-N4-C5 -173°; C2-N4-C5-C6 -79°; C6-C7-C8-O9 138°; C7-C8-O10-H23 -178°	0.035
5	C1-C2-N4-C5 -175°; C2-N4-C5-C6 -79°; C6-C7-C8-O9 130°; C7-C8-O10-H23 -179°	0.044